Electron affinities of radicals, calculated (isolated molecules, 298.15 K, ±2 kJ/mol)

radical                         anion                            electron affinity (kJ/mol)
CSCC(=O)Nc1cccc([NH])c1         CSCC(=O)Nc1cccc([NH-])c1         178.9
[CH2]C(=O)Nc1cccc(NC(=O)CSC)c1  [CH2-]C(=O)Nc1cccc(NC(=O)CSC)c1  193.8
CS[CH]C(=O)Nc1cccc(N)c1         CS[CH-]C(=O)Nc1cccc(N)c1         200.3
CS[CH]C(=O)Nc1cccc(O)c1         CS[CH-]C(=O)Nc1cccc(O)c1         210.9
CS[CH]C(=O)Nc1cccc(SC)c1        CS[CH-]C(=O)Nc1cccc(SC)c1        212.9
[CH2]C(=O)c1cccc(NC(=O)CSC)c1   [CH2-]C(=O)c1cccc(NC(=O)CSC)c1   215.5
CS[CH]C(=O)Nc1cccc(F)c1         CS[CH-]C(=O)Nc1cccc(F)c1         215.9
CS[CH]C(=O)Nc1cccc(C(=O)O)c1    CS[CH-]C(=O)Nc1cccc(C(=O)O)c1    218.5
CS[CH]C(=O)Nc1cccc(Cl)c1        CS[CH-]C(=O)Nc1cccc(Cl)c1        218.7
CSc1cccc(NC(=O)[CH]Br)c1        CSc1cccc(NC(=O)[CH-]Br)c1        219.6
CS[CH]C(=O)Nc1cccc(NC(C)=O)c1   CS[CH-]C(=O)Nc1cccc(NC(C)=O)c1   220.8
CS[CH]C(=O)Nc1cccc(C(C)=O)c1    CS[CH-]C(=O)Nc1cccc(C(C)=O)c1    223.5
CS[CH]C(=O)Nc1cccc(C(F)(F)F)c1  CS[CH-]C(=O)Nc1cccc(C(F)(F)F)c1  225.7
CS[CH]C(=O)Nc1cccc(C#N)c1       CS[CH-]C(=O)Nc1cccc(C#N)c1       233.8
CSCC(=O)Nc1cccc([O])c1          CSCC(=O)Nc1cccc([O-])c1          240.6
CSCC(=O)[N]c1cccc(N)c1          CSCC(=O)[N-]c1cccc(N)c1          268.2
CSCC(=O)Nc1cccc([N]C(C)=O)c1    CSCC(=O)Nc1cccc([N-]C(C)=O)c1    280.4
CSCC(=O)[N]c1cccc(O)c1          CSCC(=O)[N-]c1cccc(O)c1          284.9
CSCC(=O)[N]c1cccc(SC)c1         CSCC(=O)[N-]c1cccc(SC)c1         290.1
CSCC(=O)[N]c1cccc(NC(C)=O)c1    CSCC(=O)[N-]c1cccc(NC(C)=O)c1    290.2
CSCC(=O)[N]c1cccc(F)c1          CSCC(=O)[N-]c1cccc(F)c1          291.3
CSc1cccc(NC(=O)[CH]C#N)c1       CSc1cccc(NC(=O)[CH-]C#N)c1       293.9
CSCC(=O)[N]c1cccc(Cl)c1         CSCC(=O)[N-]c1cccc(Cl)c1         297.3
CSc1cccc([N]C(=O)CBr)c1         CSc1cccc([N-]C(=O)CBr)c1         297.4
CSCC(=O)[N]c1cccc(C(=O)O)c1     CSCC(=O)[N-]c1cccc(C(=O)O)c1     299.3
CSCC(=O)[N]c1cccc(C(C)=O)c1     CSCC(=O)[N-]c1cccc(C(C)=O)c1     305.9
CSCC(=O)[N]c1cccc(C(F)(F)F)c1   CSCC(=O)[N-]c1cccc(C(F)(F)F)c1   315.4
CSc1cccc([N]C(=O)CC#N)c1        CSc1cccc([N-]C(=O)CC#N)c1        318.2
CSCC(=O)[N]c1cccc(C#N)c1        CSCC(=O)[N-]c1cccc(C#N)c1        328.3
CSCC(=O)Nc1cccc(C([O])=O)c1     CSCC(=O)Nc1cccc(C(=O)[O-])c1     363.2